Proton affinities, computed (gas phase, 298.15 K, ±0.5 kcal/mol)

**O=C(C=CCO)C1CC1**

| ion formed | atom | proton affinity (kcal/mol) |
| --- | --- | --- |
| OCC=CC(=[OH+])C1CC1 | O | 210.8 |

**c1ccc(NCC2CC2)cc1**

| ion formed | atom | proton affinity (kcal/mol) |
| --- | --- | --- |
| c1ccc([NH2+]CC2CC2)cc1 | N | 223.1 |